# Molecules in contact (calculated, isolated molecules, best geometry found, against the relaxed molecules far apart, ±0.1 kcal/mol)

pair: interaction energy (kcal/mol) | closest contact
NCC#CS with S: -3.9 | C···H 2.54 Å